Bond dissociation enthalpies (calculated, isolated molecules, 298.15 K, ±0.6 kcal/mol)

CC(=O)CNCc1ccccc1

{"bond": "C-C", "radicals_formed": "methyl radical ([CH3]) + O=[C]CNCc1ccccc1", "bond_dissociation_enthalpy_kcal_per_mol": 84.2}
{"bond": "C-C", "radicals_formed": "acetyl radical (C[C]=O) + [CH2]NCc1ccccc1", "bond_dissociation_enthalpy_kcal_per_mol": 76.9}
{"bond": "C-N", "radicals_formed": "[CH2]C(C)=O + [NH]Cc1ccccc1", "bond_dissociation_enthalpy_kcal_per_mol": 78.4}
{"bond": "C-N", "radicals_formed": "CC(=O)C[NH] + benzyl radical ([CH2]c1ccccc1)", "bond_dissociation_enthalpy_kcal_per_mol": 71.0}
{"bond": "C-C", "radicals_formed": "[CH2]NCC(C)=O + phenyl radical ([c]1ccccc1)", "bond_dissociation_enthalpy_kcal_per_mol": 95.2}
{"bond": "C-H", "radicals_formed": "[CH2]C(=O)CNCc1ccccc1 + hydrogen atom ([H])", "bond_dissociation_enthalpy_kcal_per_mol": 96.5}
{"bond": "C-H", "radicals_formed": "CC(=O)[CH]NCc1ccccc1 + hydrogen atom ([H])", "bond_dissociation_enthalpy_kcal_per_mol": 76.4}
{"bond": "N-H", "radicals_formed": "CC(=O)C[N]Cc1ccccc1 + hydrogen atom ([H])", "bond_dissociation_enthalpy_kcal_per_mol": 96.9}
{"bond": "C-H", "radicals_formed": "CC(=O)CN[CH]c1ccccc1 + hydrogen atom ([H])", "bond_dissociation_enthalpy_kcal_per_mol": 82.3}
{"bond": "C-H", "radicals_formed": "CC(=O)CNCc1[c]cccc1 + hydrogen atom ([H])", "bond_dissociation_enthalpy_kcal_per_mol": 112.8}
{"bond": "C-H", "radicals_formed": "CC(=O)CNCc1c[c]ccc1 + hydrogen atom ([H])", "bond_dissociation_enthalpy_kcal_per_mol": 112.3}
{"bond": "C-H", "radicals_formed": "CC(=O)CNCc1cc[c]cc1 + hydrogen atom ([H])", "bond_dissociation_enthalpy_kcal_per_mol": 112.8}

CON1CCC(Br)C1

{"bond": "C-O", "radicals_formed": "methyl radical ([CH3]) + [O]N1CCC(Br)C1", "bond_dissociation_enthalpy_kcal_per_mol": 53.1}
{"bond": "N-O", "radicals_formed": "methoxy radical (C[O]) + BrC1CC[N]C1", "bond_dissociation_enthalpy_kcal_per_mol": 51.6}
{"bond": "C-Br", "radicals_formed": "CON1C[CH]CC1 + bromine atom ([Br])", "bond_dissociation_enthalpy_kcal_per_mol": 69.2}
{"bond": "C-H", "radicals_formed": "[CH2]ON1CCC(Br)C1 + hydrogen atom ([H])", "bond_dissociation_enthalpy_kcal_per_mol": 96.5}
{"bond": "C-H", "radicals_formed": "CON1[CH]CC(Br)C1 + hydrogen atom ([H])", "bond_dissociation_enthalpy_kcal_per_mol": 94.5}
{"bond": "C-H", "radicals_formed": "CON1C[CH]C(Br)C1 + hydrogen atom ([H])", "bond_dissociation_enthalpy_kcal_per_mol": 96.9}
{"bond": "C-H", "radicals_formed": "CON1CC[C](Br)C1 + hydrogen atom ([H])", "bond_dissociation_enthalpy_kcal_per_mol": 97.0}
{"bond": "C-H", "radicals_formed": "CON1[CH]C(Br)CC1 + hydrogen atom ([H])", "bond_dissociation_enthalpy_kcal_per_mol": 91.2}

CNC(=O)CC(=O)O

{"bond": "C-N", "radicals_formed": "methyl radical ([CH3]) + [NH]C(=O)CC(=O)O", "bond_dissociation_enthalpy_kcal_per_mol": 97.4}
{"bond": "C-N", "radicals_formed": "C[NH] + O=[C]CC(=O)O", "bond_dissociation_enthalpy_kcal_per_mol": 100.1}
{"bond": "C-C", "radicals_formed": "CN[C]=O + [CH2]C(=O)O", "bond_dissociation_enthalpy_kcal_per_mol": 84.4}
{"bond": "C-C", "radicals_formed": "[CH2]C(=O)NC + O=[C]O", "bond_dissociation_enthalpy_kcal_per_mol": 89.8}
{"bond": "C-O", "radicals_formed": "CNC(=O)C[C]=O + hydroxyl radical ([OH])", "bond_dissociation_enthalpy_kcal_per_mol": 110.1}
{"bond": "C-H", "radicals_formed": "[CH2]NC(=O)CC(=O)O + hydrogen atom ([H])", "bond_dissociation_enthalpy_kcal_per_mol": 94.7}
{"bond": "N-H", "radicals_formed": "C[N]C(=O)CC(=O)O + hydrogen atom ([H])", "bond_dissociation_enthalpy_kcal_per_mol": 108.6}
{"bond": "C-H", "radicals_formed": "CNC(=O)[CH]C(=O)O + hydrogen atom ([H])", "bond_dissociation_enthalpy_kcal_per_mol": 92.7}
{"bond": "O-H", "radicals_formed": "CNC(=O)CC([O])=O + hydrogen atom ([H])", "bond_dissociation_enthalpy_kcal_per_mol": 111.4}

CCCOC(=O)NCF

{"bond": "C-C", "radicals_formed": "methyl radical ([CH3]) + [CH2]COC(=O)NCF", "bond_dissociation_enthalpy_kcal_per_mol": 90.8}
{"bond": "C-C", "radicals_formed": "ethyl radical ([CH2]C) + [CH2]OC(=O)NCF", "bond_dissociation_enthalpy_kcal_per_mol": 88.5}
{"bond": "C-O", "radicals_formed": "[CH2]CC + [O]C(=O)NCF", "bond_dissociation_enthalpy_kcal_per_mol": 90.1}
{"bond": "C-O", "radicals_formed": "CCC[O] + O=[C]NCF", "bond_dissociation_enthalpy_kcal_per_mol": 99.9}
{"bond": "C-N", "radicals_formed": "CCCO[C]=O + [NH]CF", "bond_dissociation_enthalpy_kcal_per_mol": 100.0}
{"bond": "C-N", "radicals_formed": "CCCOC([NH])=O + [CH2]F", "bond_dissociation_enthalpy_kcal_per_mol": 100.8}
{"bond": "C-F", "radicals_formed": "[CH2]NC(=O)OCCC + fluorine atom ([F])", "bond_dissociation_enthalpy_kcal_per_mol": 109.4}
{"bond": "C-H", "radicals_formed": "[CH2]CCOC(=O)NCF + hydrogen atom ([H])", "bond_dissociation_enthalpy_kcal_per_mol": 101.7}
{"bond": "C-H", "radicals_formed": "C[CH]COC(=O)NCF + hydrogen atom ([H])", "bond_dissociation_enthalpy_kcal_per_mol": 98.3}
{"bond": "C-H", "radicals_formed": "CC[CH]OC(=O)NCF + hydrogen atom ([H])", "bond_dissociation_enthalpy_kcal_per_mol": 98.6}
{"bond": "N-H", "radicals_formed": "CCCOC(=O)[N]CF + hydrogen atom ([H])", "bond_dissociation_enthalpy_kcal_per_mol": 109.6}
{"bond": "C-H", "radicals_formed": "CCCOC(=O)N[CH]F + hydrogen atom ([H])", "bond_dissociation_enthalpy_kcal_per_mol": 98.7}

O=C(Nc1nc(CO)[nH]c1Cl)NC1CCc2ccccc2C1

{"bond": "C-N", "radicals_formed": "O=[C]NC1CCc2ccccc2C1 + [NH]c1nc(CO)[nH]c1Cl", "bond_dissociation_enthalpy_kcal_per_mol": 82.5}
{"bond": "C-N", "radicals_formed": "[NH]C(=O)NC1CCc2ccccc2C1 + OCc1n[c]c(Cl)[nH]1", "bond_dissociation_enthalpy_kcal_per_mol": 117.5}
{"bond": "C-C", "radicals_formed": "O=C(Nc1n[c][nH]c1Cl)NC1CCc2ccccc2C1 + [CH2]O", "bond_dissociation_enthalpy_kcal_per_mol": 110.1}
{"bond": "C-O", "radicals_formed": "[CH2]c1nc(NC(=O)NC2CCc3ccccc3C2)c(Cl)[nH]1 + hydroxyl radical ([OH])", "bond_dissociation_enthalpy_kcal_per_mol": 80.7}
{"bond": "C-Cl", "radicals_formed": "O=C(Nc1[c][nH]c(CO)n1)NC1CCc2ccccc2C1 + chlorine atom ([Cl])", "bond_dissociation_enthalpy_kcal_per_mol": 97.2}
{"bond": "C-N", "radicals_formed": "O=[C]Nc1nc(CO)[nH]c1Cl + [NH]C1CCc2ccccc2C1", "bond_dissociation_enthalpy_kcal_per_mol": 102.6}
{"bond": "C-N", "radicals_formed": "[NH]C(=O)Nc1nc(CO)[nH]c1Cl + [CH]1CCc2ccccc2C1", "bond_dissociation_enthalpy_kcal_per_mol": 98.5}
{"bond": "N-H", "radicals_formed": "O=C([N]c1nc(CO)[nH]c1Cl)NC1CCc2ccccc2C1 + hydrogen atom ([H])", "bond_dissociation_enthalpy_kcal_per_mol": 94.7}
{"bond": "C-H", "radicals_formed": "O=C(Nc1nc([CH]O)[nH]c1Cl)NC1CCc2ccccc2C1 + hydrogen atom ([H])", "bond_dissociation_enthalpy_kcal_per_mol": 84.8}
{"bond": "O-H", "radicals_formed": "[O]Cc1nc(NC(=O)NC2CCc3ccccc3C2)c(Cl)[nH]1 + hydrogen atom ([H])", "bond_dissociation_enthalpy_kcal_per_mol": 106.0}
{"bond": "N-H", "radicals_formed": "O=C(NC1=C(Cl)[N]C(CO)=N1)NC1CCc2ccccc2C1 + hydrogen atom ([H])", "bond_dissociation_enthalpy_kcal_per_mol": 78.2}
{"bond": "N-H", "radicals_formed": "O=C([N]C1CCc2ccccc2C1)Nc1nc(CO)[nH]c1Cl + hydrogen atom ([H])", "bond_dissociation_enthalpy_kcal_per_mol": 108.8}
{"bond": "C-H", "radicals_formed": "O=C(N[C]1CCc2ccccc2C1)Nc1nc(CO)[nH]c1Cl + hydrogen atom ([H])", "bond_dissociation_enthalpy_kcal_per_mol": 97.2}
{"bond": "C-H", "radicals_formed": "O=C(Nc1nc(CO)[nH]c1Cl)NC1[CH]Cc2ccccc2C1 + hydrogen atom ([H])", "bond_dissociation_enthalpy_kcal_per_mol": 100.0}
{"bond": "C-H", "radicals_formed": "O=C(Nc1nc(CO)[nH]c1Cl)NC1C[CH]c2ccccc2C1 + hydrogen atom ([H])", "bond_dissociation_enthalpy_kcal_per_mol": 85.5}
{"bond": "C-H", "radicals_formed": "O=C(Nc1nc(CO)[nH]c1Cl)NC1CCc2[c]cccc2C1 + hydrogen atom ([H])", "bond_dissociation_enthalpy_kcal_per_mol": 112.3}
{"bond": "C-H", "radicals_formed": "O=C(Nc1nc(CO)[nH]c1Cl)NC1CCc2c[c]ccc2C1 + hydrogen atom ([H])", "bond_dissociation_enthalpy_kcal_per_mol": 112.3}
{"bond": "C-H", "radicals_formed": "O=C(Nc1nc(CO)[nH]c1Cl)NC1CCc2cc[c]cc2C1 + hydrogen atom ([H])", "bond_dissociation_enthalpy_kcal_per_mol": 112.9}
{"bond": "C-H", "radicals_formed": "O=C(Nc1nc(CO)[nH]c1Cl)NC1CCc2ccc[c]c2C1 + hydrogen atom ([H])", "bond_dissociation_enthalpy_kcal_per_mol": 112.4}
{"bond": "C-H", "radicals_formed": "O=C(Nc1nc(CO)[nH]c1Cl)NC1[CH]c2ccccc2CC1 + hydrogen atom ([H])", "bond_dissociation_enthalpy_kcal_per_mol": 89.3}

CCNC(=O)c1cccc(OC)c1

{"bond": "C-C", "radicals_formed": "methyl radical ([CH3]) + [CH2]NC(=O)c1cccc(OC)c1", "bond_dissociation_enthalpy_kcal_per_mol": 83.2}
{"bond": "C-N", "radicals_formed": "ethyl radical ([CH2]C) + COc1cccc(C([NH])=O)c1", "bond_dissociation_enthalpy_kcal_per_mol": 94.3}
{"bond": "C-N", "radicals_formed": "CC[NH] + COc1cccc([C]=O)c1", "bond_dissociation_enthalpy_kcal_per_mol": 96.3}
{"bond": "C-C", "radicals_formed": "CCN[C]=O + COc1c[c]ccc1", "bond_dissociation_enthalpy_kcal_per_mol": 101.5}
{"bond": "C-O", "radicals_formed": "CCNC(=O)c1c[c]ccc1 + methoxy radical (C[O])", "bond_dissociation_enthalpy_kcal_per_mol": 102.6}
{"bond": "C-O", "radicals_formed": "CCNC(=O)c1cccc([O])c1 + methyl radical ([CH3])", "bond_dissociation_enthalpy_kcal_per_mol": 66.0}
{"bond": "C-H", "radicals_formed": "[CH2]CNC(=O)c1cccc(OC)c1 + hydrogen atom ([H])", "bond_dissociation_enthalpy_kcal_per_mol": 102.2}
{"bond": "C-H", "radicals_formed": "C[CH]NC(=O)c1cccc(OC)c1 + hydrogen atom ([H])", "bond_dissociation_enthalpy_kcal_per_mol": 92.3}
{"bond": "N-H", "radicals_formed": "CC[N]C(=O)c1cccc(OC)c1 + hydrogen atom ([H])", "bond_dissociation_enthalpy_kcal_per_mol": 106.3}
{"bond": "C-H", "radicals_formed": "CCNC(=O)c1[c]ccc(OC)c1 + hydrogen atom ([H])", "bond_dissociation_enthalpy_kcal_per_mol": 111.7}
{"bond": "C-H", "radicals_formed": "CCNC(=O)c1c[c]cc(OC)c1 + hydrogen atom ([H])", "bond_dissociation_enthalpy_kcal_per_mol": 112.7}
{"bond": "C-H", "radicals_formed": "CCNC(=O)c1cc[c]c(OC)c1 + hydrogen atom ([H])", "bond_dissociation_enthalpy_kcal_per_mol": 113.4}
{"bond": "C-H", "radicals_formed": "[CH2]Oc1cccc(C(=O)NCC)c1 + hydrogen atom ([H])", "bond_dissociation_enthalpy_kcal_per_mol": 98.1}
{"bond": "C-H", "radicals_formed": "CCNC(=O)c1[c]c(OC)ccc1 + hydrogen atom ([H])", "bond_dissociation_enthalpy_kcal_per_mol": 111.8}

C=C(C)CC(=O)OC(=O)Cc1ccccc1

{"bond": "C-C", "radicals_formed": "C=[C]CC(=O)OC(=O)Cc1ccccc1 + methyl radical ([CH3])", "bond_dissociation_enthalpy_kcal_per_mol": 101.7}
{"bond": "C-C", "radicals_formed": "C=[C]C + [CH2]C(=O)OC(=O)Cc1ccccc1", "bond_dissociation_enthalpy_kcal_per_mol": 96.1}
{"bond": "C-C", "radicals_formed": "[CH2]C(=C)C + O=[C]OC(=O)Cc1ccccc1", "bond_dissociation_enthalpy_kcal_per_mol": 79.2}
{"bond": "C-O", "radicals_formed": "C=C(C)C[C]=O + [O]C(=O)Cc1ccccc1", "bond_dissociation_enthalpy_kcal_per_mol": 92.0}
{"bond": "C-O", "radicals_formed": "C=C(C)CC([O])=O + O=[C]Cc1ccccc1", "bond_dissociation_enthalpy_kcal_per_mol": 92.3}
{"bond": "C-C", "radicals_formed": "C=C(C)CC(=O)O[C]=O + benzyl radical ([CH2]c1ccccc1)", "bond_dissociation_enthalpy_kcal_per_mol": 79.7}
{"bond": "C-C", "radicals_formed": "[CH2]C(=O)OC(=O)CC(=C)C + phenyl radical ([c]1ccccc1)", "bond_dissociation_enthalpy_kcal_per_mol": 100.3}
{"bond": "C-H", "radicals_formed": "[CH]=C(C)CC(=O)OC(=O)Cc1ccccc1 + hydrogen atom ([H])", "bond_dissociation_enthalpy_kcal_per_mol": 112.8}
{"bond": "C-H", "radicals_formed": "[CH2]C(=C)CC(=O)OC(=O)Cc1ccccc1 + hydrogen atom ([H])", "bond_dissociation_enthalpy_kcal_per_mol": 89.3}
{"bond": "C-H", "radicals_formed": "C=C(C)[CH]C(=O)OC(=O)Cc1ccccc1 + hydrogen atom ([H])", "bond_dissociation_enthalpy_kcal_per_mol": 85.1}
{"bond": "C-H", "radicals_formed": "C=C(C)CC(=O)OC(=O)[CH]c1ccccc1 + hydrogen atom ([H])", "bond_dissociation_enthalpy_kcal_per_mol": 86.7}
{"bond": "C-H", "radicals_formed": "C=C(C)CC(=O)OC(=O)Cc1[c]cccc1 + hydrogen atom ([H])", "bond_dissociation_enthalpy_kcal_per_mol": 113.2}
{"bond": "C-H", "radicals_formed": "C=C(C)CC(=O)OC(=O)Cc1c[c]ccc1 + hydrogen atom ([H])", "bond_dissociation_enthalpy_kcal_per_mol": 112.7}
{"bond": "C-H", "radicals_formed": "C=C(C)CC(=O)OC(=O)Cc1cc[c]cc1 + hydrogen atom ([H])", "bond_dissociation_enthalpy_kcal_per_mol": 113.0}

Fc1cnncc1COc1ccncn1

{"bond": "C-F", "radicals_formed": "fluorine atom ([F]) + [c]1cnncc1COc1ccncn1", "bond_dissociation_enthalpy_kcal_per_mol": 123.9}
{"bond": "C-C", "radicals_formed": "Fc1[c]cnnc1 + [CH2]Oc1ccncn1", "bond_dissociation_enthalpy_kcal_per_mol": 102.3}
{"bond": "C-O", "radicals_formed": "[CH2]c1cnncc1F + [O]c1ccncn1", "bond_dissociation_enthalpy_kcal_per_mol": 68.8}
{"bond": "C-O", "radicals_formed": "[O]Cc1cnncc1F + [c]1ccncn1", "bond_dissociation_enthalpy_kcal_per_mol": 105.6}
{"bond": "C-H", "radicals_formed": "Fc1[c]nncc1COc1ccncn1 + hydrogen atom ([H])", "bond_dissociation_enthalpy_kcal_per_mol": 109.5}
{"bond": "C-H", "radicals_formed": "Fc1cnn[c]c1COc1ccncn1 + hydrogen atom ([H])", "bond_dissociation_enthalpy_kcal_per_mol": 109.3}
{"bond": "C-H", "radicals_formed": "Fc1cnncc1[CH]Oc1ccncn1 + hydrogen atom ([H])", "bond_dissociation_enthalpy_kcal_per_mol": 85.5}
{"bond": "C-H", "radicals_formed": "Fc1cnncc1COc1[c]cncn1 + hydrogen atom ([H])", "bond_dissociation_enthalpy_kcal_per_mol": 115.9}
{"bond": "C-H", "radicals_formed": "Fc1cnncc1COc1c[c]ncn1 + hydrogen atom ([H])", "bond_dissociation_enthalpy_kcal_per_mol": 108.2}
{"bond": "C-H", "radicals_formed": "Fc1cnncc1COc1ccn[c]n1 + hydrogen atom ([H])", "bond_dissociation_enthalpy_kcal_per_mol": 109.0}